## Bonds broken and formed (computed, isolated molecules, 298.15 K, bond dissociation enthalpies in kJ/mol, ±3 kJ/mol)

CCc1cc(C(C)C)cc(N(C)C)c1 + methane (C) → CCc1cc(C)cc(N(C)C)c1 + propane (CCC); broken C-C in CCc1cc(C(C)C)cc(N(C)C)c1 419, C-H in methane (C) 438; formed C-C in CCc1cc(C)cc(N(C)C)c1 429, C-H in propane (CCC) 412; ΔH 857 - 841 = 16 kJ/mol

N#Cc1ccccc1COc1ncccn1 + hydrogen chloride (Cl) → N#Cc1ccccc1C(Cl)Oc1ncccn1 + hydrogen ([H][H]); broken C-H in N#Cc1ccccc1COc1ncccn1 354, Cl-H in hydrogen chloride (Cl) 431; formed C-Cl in N#Cc1ccccc1C(Cl)Oc1ncccn1 286, H-H in hydrogen ([H][H]) 435; ΔH 785 - 721 = 64 kJ/mol